## Calculated heats of reaction (isolated molecules, 298.15 K, ±3 kJ/mol)

reaction: reaction enthalpy (kJ/mol)
- C#Cc1cncc(OC(C)=O)c1 + ClCl = C#Cc1cc(OC(C)=O)cnc1Cl + Cl: -121
- C#Cc1cncc(OC(C)=O)c1 + C = C#Cc1cncc(OC=O)c1 + CC: 44
- C#Cc1cncc(OC(C)=O)c1 + O[N+](=O)[O-] = C#Cc1cc(OC(C)=O)cnc1[N+](=O)[O-] + O: -101
- C#Cc1cncc(OC(C)=O)c1 + [H][H] = C=Cc1cncc(OC(C)=O)c1: -174
- C#Cc1cncc(OC(C)=O)c1 + ClCl = C#Cc1cncc(OC(=O)CCl)c1 + Cl: -93
- C#Cc1cncc(OC(C)=O)c1 + O = C#Cc1cncc(O)c1 + CC(=O)O: -11
- C#Cc1cncc(OC(C)=O)c1 + ClCl = C#Cc1cncc(OC(C)=O)c1Cl + Cl: -116
- C#Cc1cncc(OC(C)=O)c1 + O[N+](=O)[O-] = C#Cc1cncc(OC(C)=O)c1[N+](=O)[O-] + O: -90